# Proton affinities, calculated (isolated molecules, 298.15 K, from a machine-learned potential, ±0.02 eV)

## C#Cc1cc(F)[nH]n1

ion formed	atom	proton affinity (eV)
C#Cc1cc(F)[nH][nH+]1	N	9.035

## C#Cc1cc(F)n[nH]1

ion formed	atom	proton affinity (eV)
C#Cc1cc(F)[nH+][nH]1	N	8.850

## C#Cc1cc(NC(C)=O)n[nH]1

ion formed	atom	proton affinity (eV)
C#Cc1cc(NC(C)=O)[nH+][nH]1	N	9.619
C#Cc1cc(NC(C)=[OH+])n[nH]1	O	9.561